A relaxed molecule: calculated positions (Å); atoms in the order of the SMILES, hydrogens last

{"atoms": ["O", "C", "C", "O", "C", "C", "C", "C", "C", "C", "C", "C", "C", "H", "H", "H", "H", "H", "H", "H", "H", "H", "H", "H", "H"],
 "positions": [[-3.481, 4.034, 1.838], [-2.881, 3.123, 2.351], [-2.285, 1.995, 1.548], [-1.677, 1.106, 2.457], [-1.081, 0.013, 1.909], [-1.015, -0.317, 0.619], [-0.311, -1.561, 0.162], [0.847, -1.275, -0.767], [1.833, -0.353, -0.411], [2.908, -0.102, -1.253], [3.011, -0.765, -2.472], [2.033, -1.68, -2.84], [0.959, -1.932, -1.991], [-2.729, 3.06, 3.441], [-3.077, 1.501, 0.978], [-1.556, 2.401, 0.842], [-0.642, -0.603, 2.682], [-1.45, 0.311, -0.146], [0.048, -2.11, 1.036], [-1.013, -2.218, -0.354], [1.75, 0.172, 0.531], [3.665, 0.613, -0.96], [3.846, -0.568, -3.131], [2.101, -2.197, -3.787], [0.199, -2.646, -2.281]]}

Bonds of each atom but hydrogen, with their lengths:
O1: C2 1.205
C2: O1 1.205, C3 1.507, H14 1.102
C3: C2 1.507, O4 1.409, H15 1.094, H16 1.093
O4: C3 1.409, C5 1.360
C5: O4 1.360, C6 1.333, H17 1.082
C6: C5 1.333, C7 1.501, H18 1.081
C7: C6 1.501, C8 1.512, H19 1.093, H20 1.091
C8: C7 1.512, C9 1.396, C13 1.394
C9: C8 1.396, C10 1.388, H21 1.082
C10: C9 1.388, C11 1.391, H22 1.082
C11: C10 1.391, C12 1.389, H23 1.082
C12: C11 1.389, C13 1.392, H24 1.081
C13: C8 1.394, C12 1.392, H25 1.082

Double bonds: O1=C2, C5=C6
Aromatic bonds: C8:C9, C8:C13, C9:C10, C10:C11, C11:C12, C12:C13

SMILES: O=CCO/C=C/Cc1ccccc1